Calculated positions (Å), relaxed molecules. Atoms in the order of the SMILES, hydrogens last

O=C(CCCO)C[C@H](O)CF

Angles: O1–C2–C3 122°, O1–C2–C7 121°, C3–C2–C7 117°, C2–C3–C4 115°, C3–C4–C5 113°, C4–C5–O6 113°, C2–C7–C8 113°, C7–C8–O9 113°, C7–C8–C10 112°, O9–C8–C10 109°, C8–C10–F11 109°

C8 [C@H]: H21, O9, C10 anticlockwise seen from C7

atom x y z
O1 -1.202 -0.734 -0.259
C2 -0.573 0.302 -0.399
C3 -0.496 1.351 0.680
C4 -1.295 1.031 1.935
C5 -0.535 0.147 2.911
O6 0.018 -1.007 2.304
C7 0.143 0.605 -1.695
C8 0.743 -0.629 -2.361
O9 -0.230 -1.590 -2.707
C10 1.806 -1.278 -1.492
F11 2.812 -0.352 -1.235
H12 0.566 1.490 0.907
H13 -0.823 2.287 0.220
H14 -2.229 0.545 1.648
H15 -1.559 1.956 2.448
H16 -1.193 -0.128 3.740
H17 0.311 0.695 3.328
H18 -0.640 -1.357 1.695
H19 -0.595 1.046 -2.372
H20 0.918 1.351 -1.525
H21 1.217 -0.315 -3.291
H22 -0.802 -1.687 -1.936
H23 1.400 -1.603 -0.533
H24 2.244 -2.126 -2.011

COC(CCN)(OC)C(C)C

Angles: C1–O2–C3 116°, O2–C3–C4 106°, O2–C3–O7 110°, O2–C3–C9 112°, C4–C3–O7 112°, C4–C3–C9 113°, O7–C3–C9 104°, C3–C4–C5 117°, C4–C5–N6 116°, C3–O7–C8 116°, C3–C9–C10 112°, C3–C9–C11 112°, C10–C9–C11 111°

atom x y z
C1 -0.055 0.290 2.435
O2 -0.176 0.737 1.095
C3 0.287 -0.166 0.104
C4 0.106 0.541 -1.249
C5 0.063 2.073 -1.233
N6 -1.196 2.671 -0.804
O7 1.638 -0.504 0.354
C8 2.557 0.570 0.323
C9 -0.450 -1.512 0.174
C10 -0.024 -2.451 -0.950
C11 -1.964 -1.344 0.194
H12 -0.797 -0.474 2.676
H13 0.940 -0.107 2.632
H14 -0.231 1.160 3.061
H15 0.913 0.193 -1.897
H16 -0.822 0.195 -1.706
H17 0.851 2.474 -0.599
H18 0.268 2.426 -2.246
H19 -1.432 2.304 0.108
H20 -1.940 2.398 -1.433
H21 2.254 1.376 0.992
H22 3.509 0.164 0.656
H23 2.679 0.971 -0.685
H24 -0.136 -1.968 1.117
H25 -0.476 -3.432 -0.803
H26 1.056 -2.570 -0.975
H27 -0.355 -2.081 -1.921
H28 -2.291 -0.668 0.982
H29 -2.440 -2.312 0.351
H30 -2.333 -0.952 -0.755